A relaxed molecule: computed positions (Å); atoms in the order of the SMILES, hydrogens last

atom x y z
N1 1.939 0.481 3.392
C2 1.420 0.461 2.358
C3 0.759 0.389 1.095
C4 -0.057 -0.656 0.621
C5 -0.420 -0.209 -0.622
N6 -1.250 -0.800 -1.630
O7 -1.729 -1.894 -1.388
O8 -1.408 -0.145 -2.655
N9 0.146 0.995 -0.827
N10 0.877 1.388 0.210
H11 -0.332 -1.576 1.100
H12 0.057 1.566 -1.651

Bonds of each atom but hydrogen, with their lengths:
N1: C2 1.157
C2: N1 1.157, C3 1.427
C3: C2 1.427, C4 1.408, N10 1.340
C4: C3 1.408, C5 1.370, H11 1.073
C5: C4 1.370, N6 1.433, N9 1.346
N6: C5 1.433, O7 1.219, O8 1.227
O7: N6 1.219
O8: N6 1.227
N9: C5 1.346, N10 1.328, H12 1.006
N10: C3 1.340, N9 1.328

Double bond: N6=O7
Triple bond: N1#C2
Aromatic bonds: C3:C4, C3:N10, C4:C5, C5:N9, N9:N10

SMILES: N#Cc1cc([N+](=O)[O-])[nH]n1